Dissociation curves (computed, gas phase, molecules kept rigid in the shapes that they have in contact, zero with the same shapes far apart, ±0.004 eV):

[Br-] (bromide) and Cc1ccccc1 (toluene), Br···H

{"distance_angstrom": 2.32, "interaction_energy_ev": -0.282}
{"distance_angstrom": 2.52, "interaction_energy_ev": -0.355}
{"distance_angstrom": 2.72, "interaction_energy_ev": -0.373}
{"distance_angstrom": 2.92, "interaction_energy_ev": -0.361}
{"distance_angstrom": 3.12, "interaction_energy_ev": -0.336}
{"distance_angstrom": 3.42, "interaction_energy_ev": -0.288}
{"distance_angstrom": 3.72, "interaction_energy_ev": -0.241}
{"distance_angstrom": 4.22, "interaction_energy_ev": -0.177}
{"distance_angstrom": 4.72, "interaction_energy_ev": -0.130}
{"distance_angstrom": 5.72, "interaction_energy_ev": -0.072}
{"distance_angstrom": 6.72, "interaction_energy_ev": -0.043}
{"distance_angstrom": 8.72, "interaction_energy_ev": -0.021}

O=C1OC[C@@H]1S and NC=O (formamide), O···H

{"distance_angstrom": 1.59, "interaction_energy_ev": -0.197}
{"distance_angstrom": 1.79, "interaction_energy_ev": -0.410}
{"distance_angstrom": 1.99, "interaction_energy_ev": -0.458}
{"distance_angstrom": 2.19, "interaction_energy_ev": -0.433}
{"distance_angstrom": 2.39, "interaction_energy_ev": -0.383}
{"distance_angstrom": 2.69, "interaction_energy_ev": -0.301}
{"distance_angstrom": 2.99, "interaction_energy_ev": -0.232}
{"distance_angstrom": 3.49, "interaction_energy_ev": -0.150}
{"distance_angstrom": 3.99, "interaction_energy_ev": -0.100}
{"distance_angstrom": 4.99, "interaction_energy_ev": -0.049}
{"distance_angstrom": 5.99, "interaction_energy_ev": -0.027}
{"distance_angstrom": 7.99, "interaction_energy_ev": -0.011}